Heats of reaction, computed (gas phase, 298.15 K, ±0.02 to 0.06 eV)

reaction	ΔH (eV)
O=CCCP(=O)(O)O + methane, C -> propanal, CCC=O + methylphosphonic acid, CP(=O)(O)O	0.145
Sc1ccc(Br)cn1 + nitric acid, O[N+](=O)[O-] -> O=[N+]([O-])c1cc(Br)cnc1S + water, O	-1.101
BrN1CCC(C2CC2)C1 + chlorine, ClCl -> ClC1(C2CCN(Br)C2)CC1 + hydrogen chloride, Cl	-1.321
CC(=O)Oc1cccc(CCBr)c1 + water, O -> acetic acid, CC(=O)O + Oc1cccc(CCBr)c1	-0.087
NS(=O)(=O)C1CCCCCC1NC(=O)c1ccc2cn[nH]c2c1 + nitric acid, O[N+](=O)[O-] -> NS(=O)(=O)C1CCCCCC1NC(=O)c1cc2[nH]ncc2cc1[N+](=O)[O-] + water, O	-1.113
Fc1ccccc1F + chlorine, ClCl -> Fc1cccc(Cl)c1F + hydrogen chloride, Cl	-1.131